Computed conformers (isolated molecules, atoms numbered as in the SMILES, hydrogens last, from a machine-learned potential, ±0.4 kJ/mol)

O=S(=O)(Nc1ccc2ncccc2c1)[C@H]1NC[C@H]2CCS[C@@H]2O1

conformer,shape,energy above the lowest (kJ/mol)
1,O1-S2-N4-C5 -42°; S2-N4-C5-C6 63°; O1-S2-C15-N16 -51°; S2 on C15 axial; C19 on C18 equatorial; S21 on C22 equatorial,0.00
2,O1-S2-N4-C5 -174°; S2-N4-C5-C6 -68°; O1-S2-C15-N16 -64°; S2 on C15 axial; C19 on C18 equatorial; S21 on C22 equatorial,0.59
3,O1-S2-N4-C5 -55°; S2-N4-C5-C6 60°; O1-S2-C15-N16 176°; S2 on C15 axial; C19 on C18 equatorial; S21 on C22 equatorial,3.19
4,O1-S2-N4-C5 -179°; S2-N4-C5-C6 -44°; O1-S2-C15-N16 173°; S2 on C15 axial; C19 on C18 equatorial; S21 on C22 equatorial,10.01
5,O1-S2-N4-C5 141°; S2-N4-C5-C6 -132°; O1-S2-C15-N16 -179°; S2 on C15 axial; C19 on C18 equatorial; S21 on C22 equatorial,11.48

O=S(=O)(Nc1ccc2ncccc2c1)[C@H]1NC[C@@H]2CCS[C@H]2O1

conformer,shape,energy above the lowest (kJ/mol)
1,O1-S2-N4-C5 -172°; S2-N4-C5-C6 -66°; O1-S2-C15-N16 -50°; S2 on C15 equatorial; C19 on C18 equatorial; S21 on C22 equatorial,0.00
2,O1-S2-N4-C5 -171°; S2-N4-C5-C6 -66°; O1-S2-C15-N16 -52°; S2 on C15 equatorial; C19 on C18 equatorial; S21 on C22 equatorial,0.09
3,O1-S2-N4-C5 172°; S2-N4-C5-C6 -119°; O1-S2-C15-N16 161°; S2 on C15 equatorial; C19 on C18 equatorial; S21 on C22 equatorial,4.55
4,O1-S2-N4-C5 172°; S2-N4-C5-C6 -119°; O1-S2-C15-N16 -46°; S2 on C15 equatorial; C19 on C18 equatorial; S21 on C22 equatorial,6.41
5,O1-S2-N4-C5 -173°; S2-N4-C5-C6 125°; O1-S2-C15-N16 53°; S2 on C15 equatorial; C19 on C18 equatorial; S21 on C22 equatorial,9.03

O=S(=O)(Nc1ccc2ncccc2c1)[C@H]1NC[C@@H]2CCS[C@@H]2O1

conformer,shape,energy above the lowest (kJ/mol)
1,O1-S2-N4-C5 -173°; S2-N4-C5-C6 -69°; O1-S2-C15-N16 -57°,0.00
2,O1-S2-N4-C5 -48°; S2-N4-C5-C6 -118°; O1-S2-C15-N16 43°; S2 on C15 equatorial; C19 on C18 equatorial; S21 on C22 axial,0.43
3,O1-S2-N4-C5 -171°; S2-N4-C5-C6 -68°; O1-S2-C15-N16 -68°; S2 on C15 equatorial; C19 on C18 equatorial; S21 on C22 axial,2.56

O=S(=O)(Nc1ccc2ncncc2c1)[C@]12CCCC[C@H]1CCC2

conformer,shape,energy above the lowest (kJ/mol)
1,O1-S2-N4-C5 -172°; S2-N4-C5-C6 41°; O1-S2-C15-C16 -166°; S2 on C15 equatorial; C23 on C15 axial; C21 on C20 equatorial,0.00
2,O1-S2-N4-C5 -168°; S2-N4-C5-C6 -151°; O1-S2-C15-C16 -48°,3.62
3,O1-S2-N4-C5 -164°; S2-N4-C5-C6 -155°; O1-S2-C15-C16 74°,4.69
4,O1-S2-N4-C5 146°; S2-N4-C5-C6 -65°; O1-S2-C15-C16 53°; S2 on C15 axial; C23 on C15 equatorial; C21 on C20 axial,7.45
5,O1-S2-N4-C5 -180°; S2-N4-C5-C6 129°; O1-S2-C15-C16 55°,9.45